Tautomeric equilibria (calculated, gas phase, 298.15 K, ±0.5 kcal/mol)

{"tautomer_a": "CC(=O)OC=CC(C=O)[N+](=O)[O-]", "tautomer_b": "CC(=O)OC=CC(C=O)=[N+]([O-])O", "delta_h_a_to_b_kcal_per_mol": 2.7, "delta_g_a_to_b_kcal_per_mol": 2.8}
{"tautomer_a": "CC(=O)OC=CC(C=O)[N+](=O)[O-]", "tautomer_b": "C=C(O)OC=CC(C=O)=[N+]([O-])O", "delta_h_a_to_b_kcal_per_mol": 26.7, "delta_g_a_to_b_kcal_per_mol": 27.5}
{"tautomer_a": "CC(=O)OC=CC(C=O)[N+](=O)[O-]", "tautomer_b": "CC(=O)OC=CC(=CO)[N+](=O)[O-]", "delta_h_a_to_b_kcal_per_mol": -3.9, "delta_g_a_to_b_kcal_per_mol": -2.7}
{"tautomer_a": "CC(=O)OC=CC(C=O)[N+](=O)[O-]", "tautomer_b": "C=C(O)OC=CC(=CO)[N+](=O)[O-]", "delta_h_a_to_b_kcal_per_mol": 22.1, "delta_g_a_to_b_kcal_per_mol": 23.9}
{"tautomer_a": "COC(=O)CN(C)N=O", "tautomer_b": "COC(O)=CN(C)N=O", "delta_h_a_to_b_kcal_per_mol": 22.6, "delta_g_a_to_b_kcal_per_mol": 22.6}
{"tautomer_a": "O=CCC(=O)OC(F)(F)F", "tautomer_b": "O=C(C=CO)OC(F)(F)F", "delta_h_a_to_b_kcal_per_mol": -4.2, "delta_g_a_to_b_kcal_per_mol": -2.8}
{"tautomer_a": "O=CCC(=O)OC(F)(F)F", "tautomer_b": "O=CC=C(O)OC(F)(F)F", "delta_h_a_to_b_kcal_per_mol": 4.8, "delta_g_a_to_b_kcal_per_mol": 6.4}
{"tautomer_a": "C=Cc1nc2ccc(SC)cc2[nH]1", "tautomer_b": "CC=C1N=c2ccc(SC)cc2=N1", "delta_h_a_to_b_kcal_per_mol": 21.3, "delta_g_a_to_b_kcal_per_mol": 21.0}
{"tautomer_a": "C=Cc1nc2ccc(SC)cc2[nH]1", "tautomer_b": "C=Cc1nc2cc(SC)ccc2[nH]1", "delta_h_a_to_b_kcal_per_mol": -0.4, "delta_g_a_to_b_kcal_per_mol": -0.3}